A distorted molecule, calculated positions (Å) and forces (kJ/mol/Å, ±0.9). Atoms in the order of the SMILES, hydrogens last

O=C(O)C[C@H](O)[C@@H](O)OC(F)(F)F

Energy above the relaxed shape: 26.7 kJ/mol

O1: at (2.037, -1.137, -0.991); force (44.5, 258.9, 86.1)
C2: at (2.212, 0.061, -0.646); force (-11.8, -301.9, -123.7)
O3: at (3.425, 0.584, -0.595); force (135.6, -113.8, -20.8)
C4: at (1.154, 1.020, -0.279); force (-71.7, -74.7, 13.3)
C5: at (-0.245, 0.775, -0.913); force (127.6, -37.5, -16.5)
O6: at (-0.971, 1.927, -0.733); force (-140.4, 119.4, 189.3)
C7: at (-1.011, -0.417, -0.393); force (-35.7, -104.0, 44.6)
O8: at (-0.589, -1.663, -0.780); force (87.4, 25.9, 3.4)
O9: at (-0.979, -0.240, 1.069); force (17.8, 17.3, -38.7)
C10: at (-1.917, -0.867, 1.787); force (36.9, -117.3, -37.7)
F11: at (-1.766, -2.206, 1.788); force (-5.3, 33.4, -17.3)
F12: at (-1.801, -0.474, 3.022); force (-4.9, 49.6, 99.5)
F13: at (-3.155, -0.628, 1.371); force (-27.7, 20.6, -17.9)
H14: at (4.076, -0.158, -0.799); force (-114.8, 121.2, 29.3)
H15: at (1.475, 2.007, -0.555); force (5.4, 43.2, 1.4)
H16: at (1.077, 0.943, 0.810); force (-9.3, 26.3, -4.5)
H17: at (-0.135, 0.639, -1.990); force (1.8, -3.6, 2.1)
H18: at (-1.232, 1.987, 0.237); force (49.2, -12.4, -176.8)
H19: at (-2.061, -0.360, -0.663); force (1.7, 28.7, -21.1)
H20: at (0.405, -1.690, -0.826); force (-86.3, 20.5, 5.9)